Calculated effects of one substituent (isolated molecules, 298.15 K, from a machine-learned potential, ±2 kJ/mol)

**Bond dissociation enthalpy**

substituent: molecule | product | bond dissociation enthalpy (kJ/mol)
bromo: COCC(C)(C)Br | CO[CH]C(C)(C)Br + [H] | 384.7
methylsulfonyl: COCC(C)(C)S(C)(=O)=O | CO[CH]C(C)(C)S(C)(=O)=O + [H] | 393.2
chloro: COCC(C)(C)Cl | CO[CH]C(C)(C)Cl + [H] | 393.6
acetoxy: COCC(C)(C)OC(C)=O | CO[CH]C(C)(C)OC(C)=O + [H] | 394.1
dimethylamino: COCC(C)(C)N(C)C | CO[CH]C(C)(C)N(C)C + [H] | 394.6
formyl: COCC(C)(C)C=O | CO[CH]C(C)(C)C=O + [H] | 394.8
acetyl: COCC(C)(C)C(C)=O | CO[CH]C(C)(C)C(C)=O + [H] | 395.6
tert-butyl: COCC(C)(C)C(C)(C)C | CO[CH]C(C)(C)C(C)(C)C + [H] | 396.4
fluoro: COCC(C)(C)F | CO[CH]C(C)(C)F + [H] | 398.9
H: COCC(C)C | CO[CH]C(C)C + [H] | 399.2
isopropyl: COCC(C)(C)C(C)C | CO[CH]C(C)(C)C(C)C + [H] | 399.3
ethyl: CCC(C)(C)COC | CCC(C)(C)[CH]OC + [H] | 399.5
carbamoyl: COCC(C)(C)C(N)=O | CO[CH]C(C)(C)C(N)=O + [H] | 400.0
phenyl: COCC(C)(C)c1ccccc1 | CO[CH]C(C)(C)c1ccccc1 + [H] | 400.6
methoxycarbonyl: COCC(C)(C)C(=O)OC | CO[CH]C(C)(C)C(=O)OC + [H] | 400.9
cyclopropyl: COCC(C)(C)C1CC1 | CO[CH]C(C)(C)C1CC1 + [H] | 400.9
methyl: COCC(C)(C)C | CO[CH]C(C)(C)C + [H] | 401.1
trifluoromethyl: COCC(C)(C)C(F)(F)F | CO[CH]C(C)(C)C(F)(F)F + [H] | 401.7
hydroxy: COCC(C)(C)O | CO[CH]C(C)(C)O + [H] | 404.1
acetamido: COCC(C)(C)NC(C)=O | CO[CH]C(C)(C)NC(C)=O + [H] | 404.2

methylthio: CSC(CO)CC1CCC1 | CS[C](CO)CC1CCC1 + [H] | 389.9
hydroxy: OCC(O)CC1CCC1 | OC[C](O)CC1CCC1 + [H] | 393.8
methoxy: COC(CO)CC1CCC1 | CO[C](CO)CC1CCC1 + [H] | 405.2
cyclobutyl: OCC(CC1CCC1)C1CCC1 | OC[C](CC1CCC1)C1CCC1 + [H] | 405.8
hydroxymethyl: OCC(CO)CC1CCC1 | OC[C](CO)CC1CCC1 + [H] | 411.4
H: OCCCC1CCC1 | OC[CH]CC1CCC1 + [H] | 416.0
cyanomethyl: N#CCC(CO)CC1CCC1 | N#CC[C](CO)CC1CCC1 + [H] | 416.4

**Deprotonation enthalpy**

substituent: molecule | product | deprotonation enthalpy (kJ/mol)
nitro: CC(=O)OCC(=O)N(C)C[N+](=O)[O-] | CC(=O)OCC(=O)N(C)[CH-][N+](=O)[O-] | 1421.1
formyl: CC(=O)OCC(=O)N(C)CC=O | CC(=O)OCC(=O)N(C)[CH-]C=O | 1427.4
acetyl: CC(=O)CN(C)C(=O)COC(C)=O | CC(=O)[CH-]N(C)C(=O)COC(C)=O | 1461.9
carboxy: CC(=O)OCC(=O)N(C)CC(=O)O | CC(=O)OCC(=O)N(C)[CH-]C(=O)O | 1466.7
methoxycarbonyl: COC(=O)CN(C)C(=O)COC(C)=O | COC(=O)[CH-]N(C)C(=O)COC(C)=O | 1469.3
cyano: CC(=O)OCC(=O)N(C)CC#N | CC(=O)OCC(=O)N(C)[CH-]C#N | 1470.0
methylsulfonyl: CC(=O)OCC(=O)N(C)CS(C)(=O)=O | CC(=O)OCC(=O)N(C)[CH-]S(C)(=O)=O | 1478.7
carbamoyl: CC(=O)OCC(=O)N(C)CC(N)=O | CC(=O)OCC(=O)N(C)[CH-]C(N)=O | 1497.4